**Tautomeric equilibria (computed, isolated molecules, 298.15 K, ±0.02 eV)**

| tautomer A | tautomer B | ΔH (A to B) (eV) | ΔG (A to B) (eV) | B at equilibrium (%) |
| --- | --- | --- | --- | --- |
| Cc1snnc1N=C(O)CB(O)O | Cc1snnc1NC(=O)CB(O)O | -0.197 | -0.183 | >99 |
| Cc1snnc1NC(O)=CB(O)O | Cc1snnc1NC(=O)CB(O)O | -0.703 | -0.698 | >99 |
| ClC#Cc1n[nH]c(Cl)n1 | ClC#Cc1nnc(Cl)[nH]1 | 0.238 | 0.234 | <1 |
| ClC#Cc1nc(Cl)n[nH]1 | ClC#Cc1nnc(Cl)[nH]1 | 0.274 | 0.269 | <1 |
| ClC(C=C1C=NC=CN1)Cc1nnno1 | ClC(Cc1cnccn1)Cc1nnno1 | -0.790 | -0.781 | >99 |
| ClC(N=c1nccc[nH]1)Sc1nnsn1 | ClC(Nc1ncccn1)Sc1nnsn1 | -0.656 | -0.647 | >99 |
| ClCCOc1nn[nH]n1 | ClCCOc1nnn[nH]1 | 0.003 | 0.009 | 41 |